Isomers (computed, gas phase, 298.15 K)

**C12H13NO4 (±0.012 eV)**

isomer	ΔH relative to the lowest isomer listed (eV)
O=C[C@H](/C=C\CCO)c1ccc([N+](=O)[O-])cc1	0.000
O=C[C@H](/C=C/CCO)c1ccc([N+](=O)[O-])cc1	0.008

**C8H9NO3 (±0.01 eV)**

isomer	ΔH relative to the lowest isomer listed (eV)
CC(=O)O/C=C/C(=O)CCC#N	0.000
CC(=O)O/C=C\C(=O)CCC#N	0.029

**C15H15NOSi (±0.03 eV)**

isomer	ΔH relative to the lowest isomer listed (eV)
Cc1ccc([SiH2]OCc2ccc(C#N)cc2)cc1	0.000
Cc1ccc(CO[SiH2]c2ccc(C#N)cc2)cc1	0.013
N#Cc1ccc([SiH2]OCCc2ccccc2)cc1	0.052

**C12H14N2O3 (±0.012 eV)**

isomer	ΔH relative to the lowest isomer listed (eV)
C=C[C@H](CN)O/C=C\c1ccc([N+](=O)[O-])cc1	0.000
C=C[C@H](CN)O/C=C/c1ccc([N+](=O)[O-])cc1	0.057

**C6H7F3N2 (±0.02 eV)**

isomer	ΔH relative to the lowest isomer listed (eV)
N#C[C@H]1CCN(C(F)(F)F)C1	0.000
C/N=C(/CC#N)CC(F)(F)F	0.394
C=C[C@](N)(C#N)CC(F)(F)F	0.559

**C12H19N (±0.02 eV)**

isomer	ΔH relative to the lowest isomer listed (eV)
CCNc1cccc(C(C)(C)C)c1	0.000
CCc1cccc(NCC(C)C)c1	0.018
CCCNc1cccc(C(C)C)c1	0.049
CC(C)c1cccc(CN(C)C)c1	0.448

**C4H9BrO3S (±0.008 eV)**

isomer	ΔH relative to the lowest isomer listed (eV)
CO[C@](O)(CBr)[S@@](C)=O	0.000
CO[C@](O)(CBr)[S@](C)=O	0.039

**C5H8N2O (±0.016 eV)**

isomer	ΔH relative to the lowest isomer listed (eV)
N/C=C/C=C/C(N)=O	0.000
CC(=O)C[C@H](N)C#N	0.122
N#C/C=C(/O)CCN	0.258
N#CCC/C(O)=C/N	0.409
C=CC[C@](N)(O)C#N	0.689
C=C[C@](O)(C#N)CN	0.836
NCC=C=CC(N)=O	0.933
NC=C=CCC(N)=O	0.964
CC(=O)NC=C=CN	1.022
NC/N=C/C=C/C=O	1.145
C[C@](N)(C#N)[C@H]1CO1	1.284
N/N=C/C=C/[C@H]1CO1	2.658